**Computed conformers (isolated molecules, atoms numbered as in the SMILES, hydrogens last, machine-learned potential, ±0.004 eV)**

**CC#C[C@@H]1C[N@@]1C1CCC1**

| conformer | shape | energy above the lowest (eV) |
| --- | --- | --- |
| 1 | C5-N6-C7-C8 161° | 0.000 |
| 2 | C5-N6-C7-C8 164° | 0.023 |

**CC#C[C@@H]1C[N@]1Oc1ccccc1**

| conformer | shape | energy above the lowest (eV) |
| --- | --- | --- |
| 1 | C5-N6-O7-C8 -158°; N6-O7-C8-C9 -1° | 0.000 |
| 2 | C5-N6-O7-C8 -158°; N6-O7-C8-C9 -3° | 0.002 |
| 3 | C5-N6-O7-C8 -159°; N6-O7-C8-C9 179° | 0.002 |
| 4 | C5-N6-O7-C8 99°; N6-O7-C8-C9 176° | 0.074 |